**Heats of reaction (calculated, gas phase, 298.15 K, from a machine-learned potential, ±0.04 eV)**

reaction: heat of reaction (eV); Gibbs energy of reaction (eV); log10 K
- COCC(F)C(=O)NCCc1ccccc1 + methane, C -> CC(F)C(=O)NCCc1ccccc1 + dimethyl ether, COC: 0.187; 0.086; -1.4